One bond to hydrogen stretched or pressed, calculated positions (Å) and forces (eV/Å, ±0.009). Atoms in the order of the SMILES, hydrogens last

molecule                      bond    relaxed length (Å)  length (Å)  force on H, away from its neighbour (eV/Å)  energy above the relaxed shape (eV)
COCCSSCOc1ccccc1              C7–H23  1.086               0.999       3.759                                       0.149
CC(=O)OC(=N)CCCO              C9–H19  1.095               1.008       3.545                                       0.141
CC(=O)N/C=N\C(=O)CS(C)(=O)=O  C5–H18  1.082               1.406       -4.836                                      1.054

COCCSSCOc1ccccc1

atom x y z Fx Fy Fz
C1 -3.563 -1.139 -0.042 0.006 -0.009 0.013
O2 -2.625 -1.506 -1.026 0.013 -0.006 -0.002
C3 -1.510 -0.650 -1.017 0.013 -0.008 0.016
C4 -0.487 -1.156 -2.002 0.001 -0.006 0.006
S5 0.265 -2.761 -1.585 0.009 0.003 -0.016
S6 0.971 -2.482 0.298 -0.045 -0.016 0.037
C7 2.517 -1.582 0.001 -1.869 1.782 2.510
O8 2.343 -0.289 -0.527 -0.037 0.079 0.031
C9 1.726 0.657 0.245 -0.008 0.012 -0.029
C10 1.374 1.828 -0.425 -0.005 0.005 0.033
C11 0.745 2.856 0.262 0.026 -0.031 -0.003
C12 0.460 2.725 1.619 -0.008 -0.003 0.013
C13 0.816 1.557 2.278 -0.009 0.031 -0.018
C14 1.448 0.515 1.601 0.006 0.015 -0.022
H15 -3.121 -1.185 0.958 -0.008 0.006 -0.007
H16 -3.940 -0.126 -0.212 -0.001 0.001 0.003
H17 -4.388 -1.843 -0.102 -0.002 0.004 0.000
H18 -1.073 -0.592 -0.012 -0.006 0.002 -0.016
H19 -1.803 0.367 -1.308 -0.014 0.010 -0.003
H20 -0.961 -1.339 -2.968 -0.001 0.003 -0.004
H21 0.306 -0.424 -2.129 0.001 0.007 0.003
H22 3.051 -1.566 0.955 -0.049 0.026 0.024
H23 3.052 -2.077 -0.682 1.989 -1.884 -2.574
H24 1.608 1.914 -1.476 -0.002 -0.001 -0.013
H25 0.476 3.760 -0.265 -0.003 0.011 -0.003
H26 -0.033 3.524 2.153 0.002 -0.005 0.000
H27 0.600 1.442 3.331 0.000 -0.003 0.004
H28 1.701 -0.386 2.135 0.004 -0.026 0.017

CC(=O)OC(=N)CCCO

atom x y z Fx Fy Fz
C1 -2.033 0.402 3.201 0.013 -0.007 0.054
C2 -0.804 -0.110 2.519 0.038 -0.015 -0.011
O3 0.161 -0.567 3.070 -0.027 0.016 -0.006
O4 -0.943 0.017 1.168 -0.012 0.000 0.008
C5 0.062 -0.327 0.258 0.058 -0.018 0.019
N6 1.210 -0.771 0.519 -0.034 0.008 0.005
C7 -0.466 -0.080 -1.123 -0.029 -0.011 -0.020
C8 0.461 -0.542 -2.241 -0.052 0.034 0.047
C9 1.516 0.482 -2.627 -2.100 1.324 2.209
O10 2.269 0.961 -1.532 0.063 0.070 0.095
H11 -2.162 1.457 2.969 -0.002 0.010 -0.006
H12 -2.907 -0.129 2.831 -0.012 -0.007 -0.010
H13 -1.931 0.263 4.272 -0.005 0.005 -0.026
H14 1.358 -0.878 1.517 -0.002 -0.001 -0.012
H15 -1.429 -0.590 -1.182 -0.008 -0.001 0.001
H16 -0.682 0.988 -1.210 0.009 -0.006 -0.001
H17 0.942 -1.476 -1.946 0.000 0.006 -0.001
H18 -0.136 -0.755 -3.130 0.000 -0.002 0.005
H19 2.122 0.079 -3.325 2.164 -1.417 -2.425
H20 1.033 1.353 -3.076 -0.057 0.025 0.051
H21 2.308 0.260 -0.871 -0.005 -0.015 0.025

CC(=O)N/C=N\C(=O)CS(C)(=O)=O

atom x y z Fx Fy Fz
C1 -1.571 2.527 1.725 0.052 0.004 -0.003
C2 -0.480 1.723 2.374 -0.020 0.030 0.062
O3 -0.178 1.797 3.542 -0.085 0.097 0.028
N4 0.192 0.880 1.491 0.222 -0.061 0.414
C5 1.187 0.041 1.917 1.083 -0.021 3.863
N6 1.832 -0.783 1.191 -0.167 0.257 0.401
C7 1.645 -0.921 -0.171 0.036 0.023 -0.095
O8 2.299 -0.337 -1.006 -0.027 -0.025 0.040
C9 0.613 -1.965 -0.579 0.004 -0.013 0.037
S10 -0.660 -1.242 -1.597 0.011 0.020 -0.008
C11 0.119 -0.916 -3.139 0.033 -0.002 0.003
O12 -1.014 0.024 -0.999 0.006 -0.008 0.003
O13 -1.675 -2.232 -1.784 -0.001 0.001 0.005
H14 -2.125 1.931 1.003 -0.011 -0.008 -0.009
H15 -2.231 2.909 2.495 -0.018 0.010 0.011
H16 -1.119 3.367 1.195 -0.011 -0.015 0.005
H17 -0.157 0.794 0.542 0.008 -0.054 -0.026
H18 1.470 0.138 3.291 -1.071 -0.241 -4.712
H19 1.081 -2.767 -1.148 -0.001 0.001 -0.003
H20 0.080 -2.386 0.273 0.001 0.004 -0.013
H21 0.394 -1.864 -3.595 -0.010 0.020 0.007
H22 -0.629 -0.405 -3.740 -0.010 0.001 -0.007
H23 0.989 -0.289 -2.963 -0.021 -0.018 -0.003